Enthalpies of isomers, computed (isolated molecules, 298.15 K)

**C13H18N4O3 (±0.013 eV)**

isomer                                       ΔH relative to the lowest isomer listed (eV)
CC[C@@]1(NC(C)=O)C[C@@H]1NC(=O)c1ccnc(OC)n1  0.000
CC[C@@]1(NC(C)=O)C[C@H]1NC(=O)c1ccnc(OC)n1   0.070

**C10H12O2S2 (±0.01 eV)**

isomer                       ΔH relative to the lowest isomer listed (eV)
CS(=O)(=O)c1cccc(/C=C/CS)c1  0.000
CS(=O)(=O)c1cccc(/C=C\CS)c1  0.080

**C13H19N3O4S (±0.013 eV)**

isomer                                                ΔH relative to the lowest isomer listed (eV)
COC(=O)[C@@H]1OC[C@@H](N(C)C)[C@H]1NC(=O)c1cc(C)ns1   0.000
COC(=O)[C@@H]1OC[C@H](N(C)C)[C@@H]1NC(=O)c1cc(C)ns1   0.037
COC(=O)[C@@H]1OC[C@@H](N(C)C)[C@@H]1NC(=O)c1cc(C)ns1  0.072
COC(=O)[C@@H]1OC[C@H](N(C)C)[C@H]1NC(=O)c1cc(C)ns1    0.101

**C12H13ClO2S (±0.011 eV)**

isomer                                       ΔH relative to the lowest isomer listed (eV)
C[S@@](=O)[C@H]1CC[C@@H](c2ccc(Cl)cc2)C1=O   0.000
C[S@@](=O)[C@@H]1CC[C@H](c2ccc(Cl)cc2)C1=O   0.045
C[S@@](=O)[C@H]1CC[C@H](c2ccc(Cl)cc2)C1=O    0.065
C[S@@](=O)[C@@H]1CC[C@@H](c2ccc(Cl)cc2)C1=O  0.094

**C7H16O2S2 (±0.02 eV)**

isomer                 ΔH relative to the lowest isomer listed (eV)
CC(C)(C)CSCS(C)(=O)=O  0.000
CSCCCCCS(C)(=O)=O      0.195

**C7H11NO (±0.008 eV)**

isomer           ΔH relative to the lowest isomer listed (eV)
C#CCC/C(O)=C/CN  0.000
C#CCC/C(O)=C\CN  0.235

**C4H6O5 (±0.018 eV)**

isomer                  ΔH relative to the lowest isomer listed (eV)
COC(=O)[C@@H](O)C(=O)O  0.000
O=C[C@@H](O)C(=O)OCO    0.793

**C7H10FNO2 (±0.02 eV)**

isomer                           ΔH relative to the lowest isomer listed (eV)
NC(=O)[C@@H]1CC[C@@H](CF)C1=O    0.000
NC(=O)[C@@H]1CCC(=O)[C@@H](F)C1  0.029
C[C@@H](CC#N)OC(=O)CCF           0.564
C[C@@H](CF)OC(=O)CCC#N           0.591
CC(=O)NC/C=C/C(=O)CF             1.066
C=C[C@@H](F)O/C=C\NC(C)=O        1.574
C=C[C@@H](CF)O/C=C\C(N)=O        1.740
C=CCCC(=O)O/N=C\CF               2.958